Calculated reaction energies (gas phase, 298.15 K, from a machine-learned potential, ±0.6 kcal/mol)

reaction                                                                                               heat of reaction (kcal/mol)  Gibbs energy of reaction (kcal/mol)
C#CC1C=C(C(F)(F)F)C1 + methane (C) → acetylene (C#C) + CC1C=C(C(F)(F)F)C1                              5.3                          5.4
C#CC1C=C(C(F)(F)F)C1 + bromine (BrBr) → C#CC1CC(Br)(C(F)(F)F)C1Br                                      -30.6                        -18.3
C#CC1C=C(C(F)(F)F)C1 + methane (C) → C#CC1C=C(C)C1 + fluoroform (FC(F)F)                               3.4                          1.8
C#CC1C=C(C(F)(F)F)C1 + hydrogen ([H][H]) → C#CC1CC(C(F)(F)F)C1                                         -36.7                        -27.5
C#CC1C=C(C(F)(F)F)C1 + chlorine (ClCl) → C#CC1C=C(C(F)(F)F)C1Cl + hydrogen chloride (Cl)               -28.2                        -27.6
C#CC1C=C(C(F)(F)F)C1 + hydrogen bromide (Br) → C#CC1CC(Br)(C(F)(F)F)C1                                 -21.1                        -9.4
C#CC1C=C(C(F)(F)F)C1 + hydrogen bromide (Br) → C#CC1CC(C(F)(F)F)C1Br                                   -23.9                        -12.7
C#CC1C=C(C(F)(F)F)C1 + hydrogen chloride (Cl) → C#CC1CC(Cl)(C(F)(F)F)C1                                -19.8                        -8.2
C#CC1C=CC1 + hydrogen chloride (Cl) → C#CC1CCC1Cl                                                      -21.0                        -10.3
C#CC1C=CC1 + hydrogen bromide (Br) → C#CC1CCC1Br                                                       -22.7                        -12.0
C#CC1C=CC1 + hydrogen bromide (Br) → C#CC1CC(Br)C1                                                     -22.4                        -11.7
C#CC1C=CC1 + water (O) → C#CC1CCC1O                                                                    -17.2                        -5.7
C#CC1C=CC1 + chlorine (ClCl) → C#CC1(Cl)C=CC1 + hydrogen chloride (Cl)                                 -28.4                        -27.8
C#CC1C=CC1 + bromine (BrBr) → C#CC1CC(Br)C1Br                                                          -34.5                        -23.4
C#CC1C=CC1 + water (O) → C#CC1CC(O)C1                                                                  -16.1                        -4.8
C#CC1C=CC1 + hydrogen chloride (Cl) → C#CC1CC(Cl)C1                                                    -20.8                        -10.0
C#CCC1=CC(Cl)C1 + hydrogen ([H][H]) → C=CCC1=CC(Cl)C1                                                  -41.1                        -32.4
C#CCC1=CC(Cl)C1 + bromine (BrBr) → C#CCC1(Br)CC(Cl)C1Br                                                -32.6                        -20.4
C#CCC1=CC(Cl)C1 → C#CCC1=CC=C1 + hydrogen chloride (Cl)                                                50.4                         39.4
C#CCC1=CC(Cl)C1 + hydrogen bromide (Br) → C#CCC1CC(Cl)C1Br                                             -22.0                        -10.7
C#CCC1=CC(Cl)C1 + water (O) → C#CCC1=CC(O)C1 + hydrogen chloride (Cl)                                  5.0                          5.5
C#CCC1=CC(Cl)C1 + hydrogen bromide (Br) → C#CCC1(Br)CC(Cl)C1                                           -21.8                        -10.2
C#CCC1=CC(Cl)C1 + water (O) → C#CCC1CC(Cl)C1O                                                          -16.2                        -4.6
C#CCC1=CC(Cl)C1 + hydrogen chloride (Cl) → C#CCC1(Cl)CC(Cl)C1                                          -20.3                        -8.8
C#CCC1=CC(c2cccs2)C1 + chlorine (ClCl) → C#CC(Cl)C1=CC(c2cccs2)C1 + hydrogen chloride (Cl)             -25.8                        -25.0
C#CCC1=CC(c2cccs2)C1 + nitric acid (O[N+](=O)[O-]) → C#CCC1=CC(c2sccc2[N+](=O)[O-])C1 + water (O)      -29.7                        -27.9
C#CCC1=CC(c2cccs2)C1 + hydrogen ([H][H]) → C#CCC1CC(c2cccs2)C1                                         -32.5                        -23.0
C#CCC1=CC(c2cccs2)C1 + nitric acid (O[N+](=O)[O-]) → C#CCC1=CC(c2cc([N+](=O)[O-])cs2)C1 + water (O)    -29.7                        -28.1
C#CCC1=CC(c2cccs2)C1 + hydrogen ([H][H]) → C=CCC1=CC(c2cccs2)C1                                        -41.0                        -32.2
C#CCC1=CC(c2cccs2)C1 + water (O) → C#CCC1CC(c2cccs2)C1O                                                -15.8                        -4.2
C#CCC1=CC(c2cccs2)C1 + bromine (BrBr) → C#CCC1(Br)CC(c2cccs2)C1Br                                      -34.4                        -22.1
C#CCC1=CC(c2cccs2)C1 + methane (C) → acetylene (C#C) + CCC1=CC(c2cccs2)C1                              5.8                          5.7
C#CCC1C=C(COC)C1 + methane (C) → C#CCC1C=C(C)C1 + dimethyl ether (COC)                                 3.6                          1.5
C#CCC1C=C(COC)C1 + bromine (BrBr) → C#CCC1CC(Br)(COC)C1Br                                              -36.3                        -24.4
C#CCC1C=C(COC)C1 + hydrogen chloride (Cl) → C#CCC1CC(Cl)(COC)C1                                        -21.4                        -10.3
C#CCC1C=C(COC)C1 + hydrogen ([H][H]) → C#CCC1CC(COC)C1                                                 -32.3                        -23.6
C#CCC1C=C(COC)C1 + water (O) → C#CCC1CC(O)(COC)C1                                                      -18.7                        -7.2
C#CCC1C=C(COC)C1 + chlorine (ClCl) → C#CCC1(Cl)C=C(COC)C1 + hydrogen chloride (Cl)                     -32.2                        -31.5
C#CCC1C=C(COC)C1 + chlorine (ClCl) → C#CC(Cl)C1C=C(COC)C1 + hydrogen chloride (Cl)                     -27.3                        -27.2
C#CCC1C=C(COC)C1 + hydrogen ([H][H]) → C=CCC1C=C(COC)C1                                                -39.8                        -31.4
C#CCC1C=CC1 + chlorine (ClCl) → C#CC(Cl)C1C=CC1 + hydrogen chloride (Cl)                               -27.6                        -27.0
C#CCC1C=CC1 + hydrogen bromide (Br) → C#CCC1CC(Br)C1                                                   -22.5                        -11.5
C#CCC1C=CC1 + hydrogen chloride (Cl) → C#CCC1CCC1Cl                                                    -21.6                        -10.7
C#CCC1C=CC1 + hydrogen ([H][H]) → propargylcyclobutane (C#CCC1CCC1)                                    -32.8                        -23.8
C#CCC1C=CC1 + hydrogen ([H][H]) → C=CCC1C=CC1                                                          -39.9                        -31.1
C#CCC1C=CC1 + hydrogen bromide (Br) → C#CCC1CCC1Br                                                     -23.4                        -12.5
C#CCC1C=CC1 + hydrogen chloride (Cl) → C#CCC1CC(Cl)C1                                                  -20.8                        -9.9
C#CCC1C=CC1 + water (O) → C#CCC1CCC1O                                                                  -16.6                        -5.2
C1=C(C2CCC2)CC1 + bromine (BrBr) → BrC1CCC1(Br)C1CCC1                                                  -34.7                        -22.3
C1=C(C2CCC2)CC1 + hydrogen ([H][H]) → CCCCC1=CCC1                                                      -33.9                        -26.8
C1=C(C2CCC2)CC1 + hydrogen bromide (Br) → BrC1(C2CCC2)CCC1                                             -21.4                        -9.7
C1=C(C2CCC2)CC1 + hydrogen ([H][H]) → CCC(C)C1=CCC1                                                    -35.4                        -28.1
C1=C(C2CCC2)CC1 + hydrogen ([H][H]) → cyclobutylcyclobutane (C1CC(C2CCC2)C1)                           -29.9                        -20.5
C1=C(C2CCC2)CC1 + hydrogen chloride (Cl) → ClC1CCC1C1CCC1                                              -18.8                        -7.8
C1=C(C2CCC2)CC1 + chlorine (ClCl) → ClC1CCC1C1=CCC1 + hydrogen chloride (Cl)                           -32.6                        -32.1
C1=C(C2CCC2)CC1 + hydrogen bromide (Br) → BrC1CCC1C1CCC1                                               -20.6                        -9.6
C1=C(C2CCC2)CC1c1ccco1 + chlorine (ClCl) → ClC1(C2=CC(c3ccco3)C2)CCC1 + hydrogen chloride (Cl)         -32.7                        -31.7
C1=C(C2CCC2)CC1c1ccco1 + chlorine (ClCl) → Clc1ccc(C2C=C(C3CCC3)C2)o1 + hydrogen chloride (Cl)         -26.9                        -26.1
C1=C(C2CCC2)CC1c1ccco1 + hydrogen ([H][H]) → CCC(C)C1=CC(c2ccco2)C1                                    -35.7                        -28.2
C1=C(C2CCC2)CC1c1ccco1 + water (O) → OC1(C2CCC2)CC(c2ccco2)C1                                          -15.6                        -3.8
C1=C(C2CCC2)CC1c1ccco1 + hydrogen bromide (Br) → BrC1(C2CCC2)CC(c2ccco2)C1                             -22.3                        -10.7
C1=C(C2CCC2)CC1c1ccco1 + nitric acid (O[N+](=O)[O-]) → O=[N+]([O-])c1ccoc1C1C=C(C2CCC2)C1 + water (O)  -28.3                        -26.4
C1=C(C2CCC2)CC1c1ccco1 + bromine (BrBr) → BrC1C(c2ccco2)CC1(Br)C1CCC1                                  -35.2                        -22.7
C1=C(C2CCC2)CC1c1ccco1 + hydrogen ([H][H]) → c1coc(C2CC(C3CCC3)C2)c1                                   -30.8                        -21.7